**Electron affinities of radicals (calculated, gas phase, 298.15 K, from a machine-learned potential, ±2 kJ/mol)**

radical: anion; electron affinity (kJ/mol)
CC(C)(C)[CH]C(=O)OCC1CC1: CC(C)(C)[CH-]C(=O)OCC1CC1; 170